## Reaction thermochemistry (computed, gas phase, 298.15 K, machine-learned potential, ±3 kJ/mol)

{"reaction": "CC(C)c1ccc(Cc2ccccc2)[nH]1 + ClCl (chlorine) = CC(C)(Cl)c1ccc(Cc2ccccc2)[nH]1 + Cl (hydrogen chloride)", "type": "chlorination of a saturated carbon", "heat_of_reaction_kj_per_mol": -139.1}
{"reaction": "N#CCNC(=O)OCCl + ClCl (chlorine) = N#CCNC(=O)OC(Cl)Cl + Cl (hydrogen chloride)", "type": "chlorination of a saturated carbon", "heat_of_reaction_kj_per_mol": -104.1}
{"reaction": "CC(=O)c1cccc2cc(O)[nH]c12 + CO (methanol) = COC(C)(O)c1cccc2cc(O)[nH]c12", "type": "addition of methanol to the carbonyl group", "heat_of_reaction_kj_per_mol": -16.0}
{"reaction": "C=C(COC=CF)SC + C=CC=C (1,3-butadiene) = C=C(COC1CC=CCC1F)SC", "type": "Diels-Alder reaction with 1,3-butadiene", "heat_of_reaction_kj_per_mol": -195.5}